## Calculated bond dissociation enthalpies (gas phase, 298.15 K, ±2 kJ/mol)

### CC(C)C(C)CCC#N

{"bond": "C-C", "radicals_formed": "methyl radical ([CH3]) + C[CH]C(C)CCC#N", "bond_dissociation_enthalpy_kj_per_mol": 363.3}
{"bond": "C-C", "radicals_formed": "isopropyl radical (C[CH]C) + C[CH]CCC#N", "bond_dissociation_enthalpy_kj_per_mol": 355.1}
{"bond": "C-C", "radicals_formed": "CC(C)[CH]CCC#N + methyl radical ([CH3])", "bond_dissociation_enthalpy_kj_per_mol": 367.4}
{"bond": "C-C", "radicals_formed": "C[CH]C(C)C + [CH2]CC#N", "bond_dissociation_enthalpy_kj_per_mol": 368.9}
{"bond": "C-C", "radicals_formed": "[CH2]C(C)C(C)C + [CH2]C#N", "bond_dissociation_enthalpy_kj_per_mol": 347.5}
{"bond": "C-C", "radicals_formed": "[CH2]CC(C)C(C)C + [C]#N", "bond_dissociation_enthalpy_kj_per_mol": 508.9}
{"bond": "C-H", "radicals_formed": "[CH2]C(C)C(C)CCC#N + hydrogen atom ([H])", "bond_dissociation_enthalpy_kj_per_mol": 424.1}
{"bond": "C-H", "radicals_formed": "C[C](C)C(C)CCC#N + hydrogen atom ([H])", "bond_dissociation_enthalpy_kj_per_mol": 399.0}
{"bond": "C-H", "radicals_formed": "C[C](CCC#N)C(C)C + hydrogen atom ([H])", "bond_dissociation_enthalpy_kj_per_mol": 404.7}
{"bond": "C-H", "radicals_formed": "[CH2]C(CCC#N)C(C)C + hydrogen atom ([H])", "bond_dissociation_enthalpy_kj_per_mol": 421.6}
{"bond": "C-H", "radicals_formed": "CC(C)C(C)[CH]CC#N + hydrogen atom ([H])", "bond_dissociation_enthalpy_kj_per_mol": 416.6}
{"bond": "C-H", "radicals_formed": "CC(C)C(C)C[CH]C#N + hydrogen atom ([H])", "bond_dissociation_enthalpy_kj_per_mol": 387.7}

### CC(C)C(C)CCC=O

{"bond": "C-C", "radicals_formed": "methyl radical ([CH3]) + C[CH]C(C)CCC=O", "bond_dissociation_enthalpy_kj_per_mol": 364.1}
{"bond": "C-C", "radicals_formed": "isopropyl radical (C[CH]C) + C[CH]CCC=O", "bond_dissociation_enthalpy_kj_per_mol": 351.8}
{"bond": "C-C", "radicals_formed": "CC(C)[CH]CCC=O + methyl radical ([CH3])", "bond_dissociation_enthalpy_kj_per_mol": 362.8}
{"bond": "C-C", "radicals_formed": "C[CH]C(C)C + [CH2]CC=O", "bond_dissociation_enthalpy_kj_per_mol": 359.8}
{"bond": "C-C", "radicals_formed": "[CH2]C(C)C(C)C + [CH2]C=O", "bond_dissociation_enthalpy_kj_per_mol": 342.4}
{"bond": "C-C", "radicals_formed": "[CH2]CC(C)C(C)C + formyl radical ([CH]=O)", "bond_dissociation_enthalpy_kj_per_mol": 349.6}
{"bond": "C-H", "radicals_formed": "[CH2]C(C)C(C)CCC=O + hydrogen atom ([H])", "bond_dissociation_enthalpy_kj_per_mol": 421.9}
{"bond": "C-H", "radicals_formed": "C[C](C)C(C)CCC=O + hydrogen atom ([H])", "bond_dissociation_enthalpy_kj_per_mol": 398.8}
{"bond": "C-H", "radicals_formed": "C[C](CCC=O)C(C)C + hydrogen atom ([H])", "bond_dissociation_enthalpy_kj_per_mol": 405.3}
{"bond": "C-H", "radicals_formed": "[CH2]C(CCC=O)C(C)C + hydrogen atom ([H])", "bond_dissociation_enthalpy_kj_per_mol": 420.2}
{"bond": "C-H", "radicals_formed": "CC(C)C(C)[CH]CC=O + hydrogen atom ([H])", "bond_dissociation_enthalpy_kj_per_mol": 411.2}
{"bond": "C-H", "radicals_formed": "CC(C)C(C)C[CH]C=O + hydrogen atom ([H])", "bond_dissociation_enthalpy_kj_per_mol": 375.3}
{"bond": "C-H", "radicals_formed": "CC(C)C(C)CC[C]=O + hydrogen atom ([H])", "bond_dissociation_enthalpy_kj_per_mol": 372.9}

### CC(C)C(C)CCCO

{"bond": "C-C", "radicals_formed": "methyl radical ([CH3]) + C[CH]C(C)CCCO", "bond_dissociation_enthalpy_kj_per_mol": 363.6}
{"bond": "C-C", "radicals_formed": "isopropyl radical (C[CH]C) + C[CH]CCCO", "bond_dissociation_enthalpy_kj_per_mol": 350.8}
{"bond": "C-C", "radicals_formed": "CC(C)[CH]CCCO + methyl radical ([CH3])", "bond_dissociation_enthalpy_kj_per_mol": 362.1}
{"bond": "C-C", "radicals_formed": "C[CH]C(C)C + [CH2]CCO", "bond_dissociation_enthalpy_kj_per_mol": 358.8}
{"bond": "C-C", "radicals_formed": "[CH2]C(C)C(C)C + [CH2]CO", "bond_dissociation_enthalpy_kj_per_mol": 368.2}
{"bond": "C-C", "radicals_formed": "[CH2]CC(C)C(C)C + [CH2]O", "bond_dissociation_enthalpy_kj_per_mol": 358.6}
{"bond": "C-O", "radicals_formed": "[CH2]CCC(C)C(C)C + hydroxyl radical ([OH])", "bond_dissociation_enthalpy_kj_per_mol": 392.2}
{"bond": "C-H", "radicals_formed": "[CH2]C(C)C(C)CCCO + hydrogen atom ([H])", "bond_dissociation_enthalpy_kj_per_mol": 423.7}
{"bond": "C-H", "radicals_formed": "C[C](C)C(C)CCCO + hydrogen atom ([H])", "bond_dissociation_enthalpy_kj_per_mol": 399.4}
{"bond": "C-H", "radicals_formed": "C[C](CCCO)C(C)C + hydrogen atom ([H])", "bond_dissociation_enthalpy_kj_per_mol": 402.6}
{"bond": "C-H", "radicals_formed": "[CH2]C(CCCO)C(C)C + hydrogen atom ([H])", "bond_dissociation_enthalpy_kj_per_mol": 420.5}
{"bond": "C-H", "radicals_formed": "CC(C)C(C)[CH]CCO + hydrogen atom ([H])", "bond_dissociation_enthalpy_kj_per_mol": 408.4}
{"bond": "C-H", "radicals_formed": "CC(C)C(C)C[CH]CO + hydrogen atom ([H])", "bond_dissociation_enthalpy_kj_per_mol": 411.4}
{"bond": "C-H", "radicals_formed": "CC(C)C(C)CC[CH]O + hydrogen atom ([H])", "bond_dissociation_enthalpy_kj_per_mol": 395.6}
{"bond": "O-H", "radicals_formed": "CC(C)C(C)CCC[O] + hydrogen atom ([H])", "bond_dissociation_enthalpy_kj_per_mol": 436.0}

### CC(C)C(C)CCCl

{"bond": "C-C", "radicals_formed": "methyl radical ([CH3]) + C[CH]C(C)CCCl", "bond_dissociation_enthalpy_kj_per_mol": 364.9}
{"bond": "C-C", "radicals_formed": "isopropyl radical (C[CH]C) + C[CH]CCCl", "bond_dissociation_enthalpy_kj_per_mol": 354.9}
{"bond": "C-C", "radicals_formed": "CC(C)[CH]CCCl + methyl radical ([CH3])", "bond_dissociation_enthalpy_kj_per_mol": 364.5}
{"bond": "C-C", "radicals_formed": "C[CH]C(C)C + [CH2]CCl", "bond_dissociation_enthalpy_kj_per_mol": 361.6}
{"bond": "C-C", "radicals_formed": "[CH2]C(C)C(C)C + [CH2]Cl", "bond_dissociation_enthalpy_kj_per_mol": 368.8}
{"bond": "C-Cl", "radicals_formed": "[CH2]CC(C)C(C)C + chlorine atom ([Cl])", "bond_dissociation_enthalpy_kj_per_mol": 356.5}
{"bond": "C-H", "radicals_formed": "[CH2]C(C)C(C)CCCl + hydrogen atom ([H])", "bond_dissociation_enthalpy_kj_per_mol": 423.6}
{"bond": "C-H", "radicals_formed": "C[C](C)C(C)CCCl + hydrogen atom ([H])", "bond_dissociation_enthalpy_kj_per_mol": 399.8}
{"bond": "C-H", "radicals_formed": "C[C](CCCl)C(C)C + hydrogen atom ([H])", "bond_dissociation_enthalpy_kj_per_mol": 404.1}
{"bond": "C-H", "radicals_formed": "[CH2]C(CCCl)C(C)C + hydrogen atom ([H])", "bond_dissociation_enthalpy_kj_per_mol": 423.0}
{"bond": "C-H", "radicals_formed": "CC(C)C(C)[CH]CCl + hydrogen atom ([H])", "bond_dissociation_enthalpy_kj_per_mol": 407.3}
{"bond": "C-H", "radicals_formed": "CC(C)C(C)C[CH]Cl + hydrogen atom ([H])", "bond_dissociation_enthalpy_kj_per_mol": 405.7}

### CC(C)CCC(C)Br

{"bond": "C-C", "radicals_formed": "methyl radical ([CH3]) + C[CH]CCC(C)Br", "bond_dissociation_enthalpy_kj_per_mol": 368.9}
{"bond": "C-C", "radicals_formed": "isopropyl radical (C[CH]C) + [CH2]CC(C)Br", "bond_dissociation_enthalpy_kj_per_mol": 366.6}
{"bond": "C-C", "radicals_formed": "[CH2]C(C)C + [CH2]C(C)Br", "bond_dissociation_enthalpy_kj_per_mol": 365.2}
{"bond": "C-C", "radicals_formed": "[CH2]CC(C)C + C[CH]Br", "bond_dissociation_enthalpy_kj_per_mol": 373.1}
{"bond": "C-C", "radicals_formed": "CC(C)CC[CH]Br + methyl radical ([CH3])", "bond_dissociation_enthalpy_kj_per_mol": 374.8}
{"bond": "C-Br", "radicals_formed": "C[CH]CCC(C)C + bromine atom ([Br])", "bond_dissociation_enthalpy_kj_per_mol": 300.4}
{"bond": "C-H", "radicals_formed": "[CH2]C(C)CCC(C)Br + hydrogen atom ([H])", "bond_dissociation_enthalpy_kj_per_mol": 425.5}
{"bond": "C-H", "radicals_formed": "C[C](C)CCC(C)Br + hydrogen atom ([H])", "bond_dissociation_enthalpy_kj_per_mol": 403.8}
{"bond": "C-H", "radicals_formed": "CC(C)[CH]CC(C)Br + hydrogen atom ([H])", "bond_dissociation_enthalpy_kj_per_mol": 416.2}
{"bond": "C-H", "radicals_formed": "CC(Br)[CH]CC(C)C + hydrogen atom ([H])", "bond_dissociation_enthalpy_kj_per_mol": 400.5}
{"bond": "C-H", "radicals_formed": "C[C](Br)CCC(C)C + hydrogen atom ([H])", "bond_dissociation_enthalpy_kj_per_mol": 405.9}
{"bond": "C-H", "radicals_formed": "[CH2]C(Br)CCC(C)C + hydrogen atom ([H])", "bond_dissociation_enthalpy_kj_per_mol": 418.0}

### CC(C)CCC(C)CN

{"bond": "C-C", "radicals_formed": "methyl radical ([CH3]) + C[CH]CCC(C)CN", "bond_dissociation_enthalpy_kj_per_mol": 368.9}
{"bond": "C-C", "radicals_formed": "isopropyl radical (C[CH]C) + [CH2]CC(C)CN", "bond_dissociation_enthalpy_kj_per_mol": 363.0}
{"bond": "C-C", "radicals_formed": "[CH2]C(C)C + [CH2]C(C)CN", "bond_dissociation_enthalpy_kj_per_mol": 368.8}
{"bond": "C-C", "radicals_formed": "[CH2]CC(C)C + C[CH]CN", "bond_dissociation_enthalpy_kj_per_mol": 365.6}
{"bond": "C-C", "radicals_formed": "CC(C)CC[CH]CN + methyl radical ([CH3])", "bond_dissociation_enthalpy_kj_per_mol": 369.7}
{"bond": "C-C", "radicals_formed": "C[CH]CCC(C)C + [CH2]N", "bond_dissociation_enthalpy_kj_per_mol": 335.3}
{"bond": "C-N", "radicals_formed": "[CH2]C(C)CCC(C)C + amino radical ([NH2])", "bond_dissociation_enthalpy_kj_per_mol": 357.4}
{"bond": "C-H", "radicals_formed": "[CH2]C(C)CCC(C)CN + hydrogen atom ([H])", "bond_dissociation_enthalpy_kj_per_mol": 426.2}
{"bond": "C-H", "radicals_formed": "C[C](C)CCC(C)CN + hydrogen atom ([H])", "bond_dissociation_enthalpy_kj_per_mol": 404.3}
{"bond": "C-H", "radicals_formed": "CC(C)[CH]CC(C)CN + hydrogen atom ([H])", "bond_dissociation_enthalpy_kj_per_mol": 412.8}
{"bond": "C-H", "radicals_formed": "CC(C)C[CH]C(C)CN + hydrogen atom ([H])", "bond_dissociation_enthalpy_kj_per_mol": 409.7}
{"bond": "C-H", "radicals_formed": "C[C](CN)CCC(C)C + hydrogen atom ([H])", "bond_dissociation_enthalpy_kj_per_mol": 405.7}
{"bond": "C-H", "radicals_formed": "[CH2]C(CN)CCC(C)C + hydrogen atom ([H])", "bond_dissociation_enthalpy_kj_per_mol": 423.7}
{"bond": "C-H", "radicals_formed": "CC(C)CCC(C)[CH]N + hydrogen atom ([H])", "bond_dissociation_enthalpy_kj_per_mol": 386.0}
{"bond": "N-H", "radicals_formed": "CC(C)CCC(C)C[NH] + hydrogen atom ([H])", "bond_dissociation_enthalpy_kj_per_mol": 413.9}

### CC(C)CCC(C)N

{"bond": "C-C", "radicals_formed": "methyl radical ([CH3]) + C[CH]CCC(C)N", "bond_dissociation_enthalpy_kj_per_mol": 368.6}
{"bond": "C-C", "radicals_formed": "isopropyl radical (C[CH]C) + [CH2]CC(C)N", "bond_dissociation_enthalpy_kj_per_mol": 362.3}
{"bond": "C-C", "radicals_formed": "[CH2]C(C)C + [CH2]C(C)N", "bond_dissociation_enthalpy_kj_per_mol": 373.6}
{"bond": "C-C", "radicals_formed": "[CH2]CC(C)C + C[CH]N", "bond_dissociation_enthalpy_kj_per_mol": 344.0}
{"bond": "C-C", "radicals_formed": "CC(C)CC[CH]N + methyl radical ([CH3])", "bond_dissociation_enthalpy_kj_per_mol": 349.1}
{"bond": "C-N", "radicals_formed": "C[CH]CCC(C)C + amino radical ([NH2])", "bond_dissociation_enthalpy_kj_per_mol": 359.8}
{"bond": "C-H", "radicals_formed": "[CH2]C(C)CCC(C)N + hydrogen atom ([H])", "bond_dissociation_enthalpy_kj_per_mol": 426.4}
{"bond": "C-H", "radicals_formed": "C[C](C)CCC(C)N + hydrogen atom ([H])", "bond_dissociation_enthalpy_kj_per_mol": 405.2}
{"bond": "C-H", "radicals_formed": "CC(C)[CH]CC(C)N + hydrogen atom ([H])", "bond_dissociation_enthalpy_kj_per_mol": 413.3}
{"bond": "C-H", "radicals_formed": "CC(N)[CH]CC(C)C + hydrogen atom ([H])", "bond_dissociation_enthalpy_kj_per_mol": 414.2}
{"bond": "C-H", "radicals_formed": "C[C](N)CCC(C)C + hydrogen atom ([H])", "bond_dissociation_enthalpy_kj_per_mol": 381.2}
{"bond": "C-H", "radicals_formed": "[CH2]C(N)CCC(C)C + hydrogen atom ([H])", "bond_dissociation_enthalpy_kj_per_mol": 427.3}
{"bond": "N-H", "radicals_formed": "CC(C)CCC(C)[NH] + hydrogen atom ([H])", "bond_dissociation_enthalpy_kj_per_mol": 420.2}

### CC(C)CCC(C)O

{"bond": "C-C", "radicals_formed": "methyl radical ([CH3]) + C[CH]CCC(C)O", "bond_dissociation_enthalpy_kj_per_mol": 367.8}
{"bond": "C-C", "radicals_formed": "isopropyl radical (C[CH]C) + [CH2]CC(C)O", "bond_dissociation_enthalpy_kj_per_mol": 361.2}
{"bond": "C-C", "radicals_formed": "[CH2]C(C)C + [CH2]C(C)O", "bond_dissociation_enthalpy_kj_per_mol": 373.6}
{"bond": "C-C", "radicals_formed": "[CH2]CC(C)C + C[CH]O", "bond_dissociation_enthalpy_kj_per_mol": 359.3}
{"bond": "C-C", "radicals_formed": "CC(C)CC[CH]O + methyl radical ([CH3])", "bond_dissociation_enthalpy_kj_per_mol": 364.2}
{"bond": "C-O", "radicals_formed": "C[CH]CCC(C)C + hydroxyl radical ([OH])", "bond_dissociation_enthalpy_kj_per_mol": 399.4}
{"bond": "C-H", "radicals_formed": "[CH2]C(C)CCC(C)O + hydrogen atom ([H])", "bond_dissociation_enthalpy_kj_per_mol": 425.6}
{"bond": "C-H", "radicals_formed": "C[C](C)CCC(C)O + hydrogen atom ([H])", "bond_dissociation_enthalpy_kj_per_mol": 405.3}
{"bond": "C-H", "radicals_formed": "CC(C)[CH]CC(C)O + hydrogen atom ([H])", "bond_dissociation_enthalpy_kj_per_mol": 411.9}
{"bond": "C-H", "radicals_formed": "CC(O)[CH]CC(C)C + hydrogen atom ([H])", "bond_dissociation_enthalpy_kj_per_mol": 413.9}
{"bond": "C-H", "radicals_formed": "C[C](O)CCC(C)C + hydrogen atom ([H])", "bond_dissociation_enthalpy_kj_per_mol": 393.0}
{"bond": "C-H", "radicals_formed": "[CH2]C(O)CCC(C)C + hydrogen atom ([H])", "bond_dissociation_enthalpy_kj_per_mol": 427.9}
{"bond": "O-H", "radicals_formed": "CC(C)CCC(C)[O] + hydrogen atom ([H])", "bond_dissociation_enthalpy_kj_per_mol": 443.2}